**Computed conformers (isolated molecules, atoms numbered as in the SMILES, hydrogens last, ±0.1 kcal/mol)**

C=C[C@H](OC/C=C\O)[Si](C)(C)C

| conformer | shape | relative energy (kcal/mol) |
| --- | --- | --- |
| 1 | C1-C2-C3-O4 -137°; C2-C3-O4-C5 68°; C3-O4-C5-C6 177°; O4-C5-C6-C7 -5°; C6-C7-O8-H21 1°; hydrogen bond O8-H···O4 1.81 Å | 0.00 |
| 2 | C1-C2-C3-O4 -137°; C2-C3-O4-C5 69°; C3-O4-C5-C6 -175°; O4-C5-C6-C7 17°; C6-C7-O8-H21 -5°; hydrogen bond O8-H···O4 1.82 Å | 0.09 |
| 3 | C1-C2-C3-O4 18°; C2-C3-O4-C5 172°; C3-O4-C5-C6 -164°; O4-C5-C6-C7 20°; C6-C7-O8-H21 -5°; hydrogen bond O8-H···O4 1.84 Å | 2.36 |

C[P@](CS)[C@H]1CC[C@]2(C#N)COCN[C@H]2C1

| conformer | shape | relative energy (kcal/mol) |
| --- | --- | --- |
| 1 | C1-P2-C3-S4 75°; P2-C3-S4-H22 50°; C1-P2-C5-C6 55°; P2 on C5 equatorial; C9 on C8 axial; C11 on C8 equatorial; N14 on C15 equatorial; C7 on C8 equatorial; C9 on C8 axial; C16 on C15 equatorial | 0.00 |
| 2 | C1-P2-C3-S4 -170°; P2-C3-S4-H22 73°; C1-P2-C5-C6 -76°; P2 on C5 equatorial; C9 on C8 axial; C11 on C8 equatorial; N14 on C15 equatorial; C7 on C8 equatorial; C9 on C8 axial; C16 on C15 equatorial | 0.15 |
| 3 | C1-P2-C3-S4 167°; P2-C3-S4-H22 -41°; C1-P2-C5-C6 167°; P2 on C5 equatorial; C9 on C8 axial; C11 on C8 equatorial; N14 on C15 equatorial; C7 on C8 equatorial; C9 on C8 axial; C16 on C15 equatorial | 0.61 |
| 4 | C1-P2-C3-S4 -48°; P2-C3-S4-H22 -83°; C1-P2-C5-C6 29°; P2 on C5 equatorial; C9 on C8 axial; C11 on C8 equatorial; N14 on C15 equatorial; C7 on C8 equatorial; C9 on C8 axial; C16 on C15 equatorial | 0.78 |
| 5 | C1-P2-C3-S4 82°; P2-C3-S4-H22 -164°; C1-P2-C5-C6 -78°; P2 on C5 equatorial; C9 on C8 axial; C11 on C8 equatorial; N14 on C15 equatorial; C7 on C8 equatorial; C9 on C8 axial; C16 on C15 equatorial | 1.10 |

O=C(O[C@]1(C(F)(F)F)Cc2ccccc2N1)[C@H]1CCCO1

| conformer | shape | relative energy (kcal/mol) |
| --- | --- | --- |
| 1 | O1-C2-O3-C4 9°; C2-O3-C4-C5 -91°; O3-C4-C5-F6 65°; O1-C2-C17-C18 -95°; hydrogen bond N16-H···O1 2.07 Å | 0.00 |
| 2 | O1-C2-O3-C4 9°; C2-O3-C4-C5 -90°; O3-C4-C5-F6 -54°; O1-C2-C17-C18 -93°; hydrogen bond N16-H···O1 2.07 Å | 0.01 |
| 3 | O1-C2-O3-C4 -1°; C2-O3-C4-C5 -87°; O3-C4-C5-F6 63°; O1-C2-C17-C18 77°; hydrogen bond N16-H···O1 2.04 Å | 0.32 |
| 4 | O1-C2-O3-C4 -8°; C2-O3-C4-C5 -179°; O3-C4-C5-F6 -179°; O1-C2-C17-C18 88° | 2.11 |
| 5 | O1-C2-O3-C4 7°; C2-O3-C4-C5 -84°; O3-C4-C5-F6 70°; O1-C2-C17-C18 -92° | 2.27 |

O=C(O[C@]1(C(F)(F)F)Cc2ccccc2N1)[C@@H]1CCCO1

| conformer | shape | relative energy (kcal/mol) |
| --- | --- | --- |
| 1 | O1-C2-O3-C4 -5°; C2-O3-C4-C5 -84°; O3-C4-C5-F6 64°; O1-C2-C17-C18 95°; hydrogen bond N16-H···O1 2.07 Å | 0.00 |
| 2 | O1-C2-O3-C4 -9°; C2-O3-C4-C5 -179°; O3-C4-C5-F6 -178°; O1-C2-C17-C18 92° | 1.78 |
| 3 | O1-C2-O3-C4 -6°; C2-O3-C4-C5 179°; O3-C4-C5-F6 -178°; O1-C2-C17-C18 -90° | 2.42 |
| 4 | O1-C2-O3-C4 6°; C2-O3-C4-C5 -83°; O3-C4-C5-F6 70°; O1-C2-C17-C18 -81° | 2.95 |
| 5 | O1-C2-O3-C4 -2°; C2-O3-C4-C5 179°; O3-C4-C5-F6 -178°; O1-C2-C17-C18 21° | 3.24 |

O=C(O)Cc1ncccc1[C@H]1CO1

| conformer | shape | relative energy (kcal/mol) |
| --- | --- | --- |
| 1 | O1-C2-O3-H14 -174°; O1-C2-C4-C5 143°; C2-C4-C5-N6 46°; C9-C10-C11-C12 -76°; hydrogen bond O3-H···N6 1.78 Å | 0.00 |
| 2 | O1-C2-O3-H14 174°; O1-C2-C4-C5 -141°; C2-C4-C5-N6 -51°; C9-C10-C11-C12 -75°; hydrogen bond O3-H···N6 1.81 Å | 0.17 |
| 3 | O1-C2-O3-H14 -1°; O1-C2-C4-C5 5°; C2-C4-C5-N6 109°; C9-C10-C11-C12 -69° | 0.53 |
| 4 | O1-C2-O3-H14 0°; O1-C2-C4-C5 -22°; C2-C4-C5-N6 -100°; C9-C10-C11-C12 -78° | 0.94 |
| 5 | O1-C2-O3-H14 0°; O1-C2-C4-C5 15°; C2-C4-C5-N6 107°; C9-C10-C11-C12 53° | 1.31 |

CC(C)COC(=N)Cc1ccccc1

| conformer | shape | relative energy (kcal/mol) |
| --- | --- | --- |
| 1 | C1-C2-C4-O5 -175°; C2-C4-O5-C6 -179°; C4-O5-C6-N7 0°; O5-C6-C8-C9 -178°; C6-C8-C9-C10 -88° | 0.00 |
| 2 | C1-C2-C4-O5 62°; C2-C4-O5-C6 -179°; C4-O5-C6-N7 0°; O5-C6-C8-C9 -180°; C6-C8-C9-C10 88° | 0.29 |
| 3 | C1-C2-C4-O5 -58°; C2-C4-O5-C6 -81°; C4-O5-C6-N7 -1°; O5-C6-C8-C9 -173°; C6-C8-C9-C10 -97° | 0.29 |
| 4 | C1-C2-C4-O5 -62°; C2-C4-O5-C6 174°; C4-O5-C6-N7 3°; O5-C6-C8-C9 63°; C6-C8-C9-C10 -115° | 1.08 |